Computed positions (bohr), relaxed positions (bohr), forces (hartree/bohr, ±0.00018) and work on the way back, half of force times distance (hartree), a distorted molecule. Atoms in the order of the SMILES, hydrogens last

## COCCC(=O)O/N=C\OC(F)(F)F

22
positions, relaxed positions, forces, work
C 1.129 -5.723 4.848 1.099 -5.669 4.974 -0.0261 0.0264 0.0635 0.0051
O 0.080 -3.566 3.594 0.134 -3.595 3.609 0.0224 -0.0071 0.0128 0.0008
C 0.496 -1.325 4.986 0.465 -1.312 4.934 0.0159 0.0091 0.0264 -0.0009
C -0.155 0.703 3.228 -0.305 0.811 3.190 -0.0607 0.0067 -0.0380 0.0056
C 1.688 1.145 1.153 1.562 1.079 1.058 0.0347 -0.0369 -0.0444 0.0011
O 3.890 0.639 0.937 3.789 0.784 1.183 -0.0024 0.0047 0.0350 0.0048
O 0.490 1.842 -1.021 0.280 1.786 -1.093 -0.0769 0.0063 0.0407 0.0064
N 1.873 2.262 -3.011 1.925 2.242 -3.115 0.0341 0.0087 -0.0350 0.0026
C 0.627 2.705 -4.971 0.682 2.703 -5.106 -0.0114 0.0169 -0.0770 0.0049
O -2.207 2.752 -5.206 -1.898 2.724 -5.199 0.1078 -0.0308 0.0777 0.0174
C -2.798 3.147 -7.518 -2.914 3.204 -7.508 -0.1035 0.1252 0.0585 0.0099
F -2.296 1.653 -9.128 -2.240 1.472 -9.199 0.0405 -0.1096 -0.0999 0.0146
F -5.349 3.409 -7.289 -5.382 3.187 -7.262 -0.0138 -0.0075 -0.0180 0.0008
F -2.045 5.424 -8.266 -2.188 5.442 -8.398 0.0185 0.0229 -0.0134 -0.0002
H 3.198 -5.455 5.304 3.130 -5.459 5.296 -0.0229 -0.0047 -0.0075 0.0008
H -0.088 -5.749 6.805 0.149 -5.864 6.802 0.0361 -0.0105 -0.0394 0.0049
H 0.722 -7.430 3.823 0.761 -7.352 3.853 0.0009 -0.0014 -0.0072 -0.0001
H 2.565 -0.831 5.619 2.444 -1.083 5.492 -0.0317 -0.0264 -0.0095 0.0058
H -0.793 -0.996 6.730 -0.706 -1.295 6.642 0.0197 -0.0196 -0.0238 0.0048
H -2.308 0.454 2.465 -2.192 0.492 2.443 0.0572 0.0069 0.0130 0.0033
H -0.116 2.378 4.254 -0.315 2.598 4.219 -0.0060 0.0366 0.0211 0.0043
H 1.728 3.201 -6.985 1.714 3.107 -6.819 -0.0323 -0.0162 0.0646 0.0063

Sum of the work: 0.1031 hartree. Energy above the relaxed shape: 0.1053 hartree